Bond dissociation enthalpies of CCOC(=O)C(O)[N+](=O)[O-], calculated (gas phase, 298.15 K, ±0.5 kcal/mol)

bond,radicals formed,bond dissociation enthalpy (kcal/mol)
C-N,CCOC(=O)[CH]O + O=[N+][O-],44.0
C-C,CCO[C]=O + O=[N+]([O-])[CH]O,76.6
C-H,CCOC(=O)[C](O)[N+](=O)[O-] + hydrogen atom ([H]),90.8
C-C,methyl radical ([CH3]) + [CH2]OC(=O)C(O)[N+](=O)[O-],92.2
C-O,ethyl radical ([CH2]C) + [O]C(=O)C(O)[N+](=O)[O-],95.4
C-O,CCOC(=O)[CH][N+](=O)[O-] + hydroxyl radical ([OH]),97.0
C-H,C[CH]OC(=O)C(O)[N+](=O)[O-] + hydrogen atom ([H]),98.9
C-H,[CH2]COC(=O)C(O)[N+](=O)[O-] + hydrogen atom ([H]),103.1
C-O,CC[O] + O=[C]C(O)[N+](=O)[O-],103.2
O-H,CCOC(=O)C([O])[N+](=O)[O-] + hydrogen atom ([H]),111.0